## Enthalpies of homolysis of C#Cc1cc2ccc(C)cc2o1, calculated (isolated molecules, 298.15 K, ±2 kJ/mol)

| bond | radicals formed | enthalpy of homolysis (kJ/mol) |
| --- | --- | --- |
| C-C | [C]#C + Cc1ccc2c[c]oc2c1 | 611.8 |
| C-H | [C]#Cc1cc2ccc(C)cc2o1 + [H] | 521.7 |
| C-H | C#Cc1[c]c2ccc(C)cc2o1 + [H] | 504.4 |
| C-H | C#Cc1cc2ccc(C)[c]c2o1 + [H] | 481.7 |
| C-H | C#Cc1cc2[c]cc(C)cc2o1 + [H] | 474.6 |
| C-H | C#Cc1cc2c[c]c(C)cc2o1 + [H] | 472.9 |
| C-C | C#Cc1cc2cc[c]cc2o1 + [CH3] | 433.0 |
| C-H | C#Cc1cc2ccc([CH2])cc2o1 + [H] | 369.9 |